**Effects of one substituent (computed, gas phase, 298.15 K, machine-learned potential, ±0.5 kcal/mol)**

Bond dissociation enthalpy

| substituent | molecule | product | bond dissociation enthalpy (kcal/mol) |
| --- | --- | --- | --- |
| trimethylsilyl | C[Si](C)(C)CC(C#N)S(C)(=O)=O | C[Si](C)(C)C[CH]S(C)(=O)=O + [C]#N | 112.1 |
| formyl | CS(=O)(=O)C(C#N)CC=O | CS(=O)(=O)[CH]CC=O + [C]#N | 114.6 |
| carboxy | CS(=O)(=O)C(C#N)CC(=O)O | CS(=O)(=O)[CH]CC(=O)O + [C]#N | 114.6 |
| 2-hydroxyethyl | CS(=O)(=O)C(C#N)CCCO | CS(=O)(=O)[CH]CCCO + [C]#N | 114.8 |
| H | CC(C#N)S(C)(=O)=O | C[CH]S(C)(=O)=O + [C]#N | 115.7 |
| vinyl | C=CCC(C#N)S(C)(=O)=O | C=CC[CH]S(C)(=O)=O + [C]#N | 115.7 |
| cyclobutyl | CS(=O)(=O)C(C#N)CC1CCC1 | CS(=O)(=O)[CH]CC1CCC1 + [C]#N | 116.2 |

| substituent | molecule | product | bond dissociation enthalpy (kcal/mol) |
| --- | --- | --- | --- |
| dihydroxyboryl | CC(N)(O)B(O)O | CC([NH])(O)B(O)O + [H] | 97.9 |
| dimethylphosphino | CP(C)C(C)(N)O | CP(C)C(C)([NH])O + [H] | 99.1 |
| aminomethyl | CC(N)(O)CN | CC([NH])(O)CN + [H] | 101.5 |
| acetyl | CC(=O)C(C)(N)O | CC(=O)C(C)([NH])O + [H] | 101.9 |
| allyl | C=CCC(C)(N)O | C=CCC(C)([NH])O + [H] | 102.0 |
| 2-furyl | CC(N)(O)c1ccco1 | CC([NH])(O)c1ccco1 + [H] | 102.3 |
| 2-hydroxyethyl | CC(N)(O)CCO | CC([NH])(O)CCO + [H] | 102.4 |
| chloro | CC(N)(O)Cl | CC([NH])(O)Cl + [H] | 102.6 |
| ethynyl | C#CC(C)(N)O | C#CC(C)([NH])O + [H] | 102.7 |
| methylsulfonyl | CC(N)(O)S(C)(=O)=O | CC([NH])(O)S(C)(=O)=O + [H] | 102.8 |
| carbamoyl | CC(N)(O)C(N)=O | CC([NH])(O)C(N)=O + [H] | 102.9 |
| phenyl | CC(N)(O)c1ccccc1 | CC([NH])(O)c1ccccc1 + [H] | 103.0 |
| propargyl | C#CCC(C)(N)O | C#CCC(C)([NH])O + [H] | 103.0 |
| 4-pyridyl | CC(N)(O)c1ccncc1 | CC([NH])(O)c1ccncc1 + [H] | 103.2 |
| cyanomethyl | CC(N)(O)CC#N | CC([NH])(O)CC#N + [H] | 103.3 |
| amino | CC(N)(N)O | CC([NH])(N)O + [H] | 103.4 |
| cyano | CC(N)(O)C#N | CC([NH])(O)C#N + [H] | 103.5 |
| carboxymethyl | CC(N)(O)CC(=O)O | CC([NH])(O)CC(=O)O + [H] | 103.7 |
| hydroxy | CC(N)(O)O | CC([NH])(O)O + [H] | 104.1 |
| fluoro | CC(N)(O)F | CC([NH])(O)F + [H] | 105.3 |

Deprotonation enthalpy

| substituent | molecule | product | deprotonation enthalpy (kcal/mol) |
| --- | --- | --- | --- |
| nitro | CCC(C)C[N+](=O)[O-] | CCC(C)[CH-][N+](=O)[O-] | 355.5 |
| formyl | CCC(C)CC=O | CCC(C)[CH-]C=O | 362.1 |
| acetyl | CCC(C)CC(C)=O | CCC(C)[CH-]C(C)=O | 364.6 |
| methylsulfonyl | CCC(C)CS(C)(=O)=O | CCC(C)[CH-]S(C)(=O)=O | 366.3 |
| carboxy | CCC(C)CC(=O)O | CCC(C)[CH-]C(=O)O | 367.1 |
| methoxycarbonyl | CCC(C)CC(=O)OC | CCC(C)[CH-]C(=O)OC | 370.8 |
| cyano | CCC(C)CC#N | CCC(C)[CH-]C#N | 373.9 |
| carbamoyl | CCC(C)CC(N)=O | CCC(C)[CH-]C(N)=O | 373.9 |